**Computed reaction energies (isolated molecules, 298.15 K, ±0.03 eV)**

| reaction | heat of reaction (eV) | ΔG (eV) |
| --- | --- | --- |
| CC(=O)OC1CC(S(C)(=O)=O)OC1=O + ClCl (chlorine) -> CC(=O)OC1C(=O)OC(S(C)(=O)=O)C1Cl + Cl (hydrogen chloride) | -0.960 | -0.955 |
| CC(=O)OC1CC(S(C)(=O)=O)OC1=O + C (methane) -> CC (ethane) + CS(=O)(=O)C1CC(OC=O)C(=O)O1 | 0.476 | 0.463 |
| CC(=O)OC1CC(S(C)(=O)=O)OC1=O + ClCl (chlorine) -> CS(=O)(=O)C1CC(OC(=O)CCl)C(=O)O1 + Cl (hydrogen chloride) | -0.958 | -0.910 |
| CC(=O)OC1CC(S(C)(=O)=O)OC1=O + O (water) -> CC(=O)O (acetic acid) + CS(=O)(=O)C1CC(O)C(=O)O1 | 0.064 | -0.026 |
| CC(=O)OC1CC([N+](=O)[O-])OC1=O + O (water) -> CC(=O)O (acetic acid) + O=C1OC([N+](=O)[O-])CC1O | 0.041 | -0.043 |
| CC(=O)OC1CC([N+](=O)[O-])OC1=O + 3 [H][H] (hydrogen) -> CC(=O)OC1CC(N)OC1=O + 2 O (water) | -4.908 | -4.748 |
| CC(=O)OC1CC([N+](=O)[O-])OC1=O + ClCl (chlorine) -> CC(=O)OC1CC(Cl)([N+](=O)[O-])OC1=O + Cl (hydrogen chloride) | -0.989 | -0.965 |
| CC(=O)OC1CC([N+](=O)[O-])OC1=O + C (methane) -> CC (ethane) + O=COC1CC([N+](=O)[O-])OC1=O | 0.482 | 0.474 |
| CC(=O)OC1CC(c2ccccc2)C(=O)O1 + O[N+](=O)[O-] (nitric acid) -> CC(=O)OC1CC(c2cccc([N+](=O)[O-])c2)C(=O)O1 + O (water) | -1.306 | -1.230 |
| CC(=O)OC1CC(c2ccccc2)C(=O)O1 + ClCl (chlorine) -> CC(=O)OC1CC(c2cccc(Cl)c2)C(=O)O1 + Cl (hydrogen chloride) | -1.262 | -1.228 |
| CC(=O)OC1CC(c2ccccc2)C(=O)O1 + C (methane) -> CC (ethane) + O=COC1CC(c2ccccc2)C(=O)O1 | 0.488 | 0.481 |
| CC(=O)OC1CC(c2ccccc2)C(=O)O1 + ClCl (chlorine) -> CC(=O)OC1OC(=O)C(c2ccccc2)C1Cl + Cl (hydrogen chloride) | -1.163 | -1.120 |
| CC(C)(C)C1CC(Br)OC1=O + ClCl (chlorine) -> CC(C)(C)C1CC(Cl)(Br)OC1=O + Cl (hydrogen chloride) | -1.124 | -1.091 |
| CC(C)(C)C1CC(Br)OC1=O + Cl (hydrogen chloride) -> CC(C)(C)C1CC(Cl)OC1=O + Br (hydrogen bromide) | 0.054 | 0.052 |
| CC(C)(C)C1CC(Br)OC1=O -> CC(C)(C)C1C=COC1=O + Br (hydrogen bromide) | 0.718 | 0.243 |
| CC(C)(C)C1CC(Br)OC1=O + C (methane) -> CC (ethane) + CC(C)C1CC(Br)OC1=O | 0.199 | 0.128 |
| CC(C)(C)C1CC(C#N)C(=O)O1 + C (methane) -> C#N (hydrogen cyanide) + CC1CC(C(C)(C)C)OC1=O | 0.155 | 0.138 |
| CC(C)(C)C1CC(C#N)C(=O)O1 + ClCl (chlorine) -> CC(C)(CCl)C1CC(C#N)C(=O)O1 + Cl (hydrogen chloride) | -1.224 | -1.187 |
| CC(C)(C)C1CC(C#N)C(=O)O1 + ClCl (chlorine) -> CC(C)(C)C1OC(=O)C(C#N)C1Cl + Cl (hydrogen chloride) | -1.069 | -1.029 |
| CC(C)(C)C1CC(C#N)C(=O)O1 + O (water) -> CC(C)(C)C1CC(C(N)=O)C(=O)O1 | -1.064 | -0.550 |
| CC(C)(C)C1CC(C#N)OC1=O + C (methane) -> CC (ethane) + CC(C)C1CC(C#N)OC1=O | 0.197 | 0.125 |
| CC(C)(C)C1CC(C#N)OC1=O + C (methane) -> CC(C)C (isobutane) + CC1CC(C#N)OC1=O | 0.184 | 0.082 |
| CC(C)(C)C1CC(C#N)OC1=O + ClCl (chlorine) -> CC(C)(CCl)C1CC(C#N)OC1=O + Cl (hydrogen chloride) | -1.243 | -1.209 |
| CC(C)(C)C1CC(C#N)OC1=O + ClCl (chlorine) -> CC(C)(C)C1CC(Cl)(C#N)OC1=O + Cl (hydrogen chloride) | -1.170 | -1.139 |